Calculated geometry and vibrations (isolated molecules, Å, at the energy minimum)

**CS[C@@H]1CCC=C1c1ccccc1, C12H14S**

Vibrational wavenumbers, cm⁻¹: 24, 40, 86, 108, 147, 182, 184, 238, 260, 314, 390, 408, 438, 455, 579, 626, 662, 670, 700, 722, 747, 772, 824, 850, 859, 883, 927, 937, 973, 978, 985, 993, 1003, 1011, 1021, 1047, 1054, 1081, 1104, 1170, 1173, 1204, 1214, 1254, 1265, 1283, 1315, 1322, 1334, 1349, 1354, 1371, 1473, 1481, 1483, 1494, 1508, 1534, 1624, 1650, 1675, 3027, 3041, 3056, 3070, 3077, 3117, 3127, 3145, 3178, 3184, 3192, 3196, 3202, 3209
Zero-point energy: 6.176 eV
Entropy at 298.15 K (vibrations below 60 cm^-1 counted as 60): 459.6 J/(mol K)
Rotational constants (GHz): 1.263, 0.484, 0.424

27
C12H14S
C -0.5230 2.7942 0.2011
S 0.8807 2.0843 1.0754
C 1.4444 0.8531 -0.1438
C 1.9118 1.4398 -1.4919
C 0.8009 1.1136 -2.5055
C 0.0104 0.0421 -1.8147
C 0.3526 -0.1182 -0.5271
C -0.2592 -1.0513 0.4310
C -1.5224 -1.6044 0.1901
C -2.0910 -2.5023 1.0822
C -1.4111 -2.8625 2.2420
C -0.1617 -2.3122 2.5002
C 0.4056 -1.4113 1.6064
H -1.2683 2.0328 -0.0195
H -0.9562 3.5364 0.8673
H -0.2087 3.2865 -0.7173
H 2.2683 0.3647 0.3774
H 2.8328 0.9389 -1.7894
H 2.1255 2.5034 -1.4131
H 0.1697 1.9793 -2.7236
H 1.2055 0.7748 -3.4598
H -0.7573 -0.5291 -2.3183
H -2.0711 -1.3149 -0.6956
H -3.0696 -2.9132 0.8777
H -1.8554 -3.5580 2.9396
H 0.3734 -2.5806 3.4003
H 1.3734 -0.9855 1.8288

**CC(C)c1cc(C(=O)O)c2nn[nH]c2n1, C9H10N4O2**

Vibrational wavenumbers, cm⁻¹: 20, 73, 101, 133, 144, 195, 221, 234, 261, 263, 276, 362, 408, 410, 435, 498, 529, 551, 585, 665, 692, 700, 724, 730, 785, 815, 816, 884, 930, 939, 943, 979, 1006, 1056, 1072, 1120, 1137, 1160, 1203, 1234, 1266, 1302, 1316, 1349, 1365, 1399, 1399, 1412, 1417, 1419, 1433, 1494, 1498, 1509, 1520, 1549, 1643, 1660, 1824, 3039, 3040, 3056, 3117, 3119, 3124, 3129, 3210, 3592, 3665
Zero-point energy: 5.279 eV
Entropy at 298.15 K (vibrations below 60 cm^-1 counted as 60): 468.9 J/(mol K)
Rotational constants (GHz): 0.868, 0.479, 0.331

25
C9H10N4O2
C 2.1166 -1.7439 1.2374
C 0.6866 -1.8666 0.7158
C -0.2478 -2.3876 1.8055
C 0.1985 -0.5371 0.1977
C -0.1805 -0.3986 -1.1623
C -0.6322 0.8041 -1.6655
C -1.0345 0.9471 -3.1029
O -0.9808 0.0292 -3.8738
O -1.4581 2.1592 -3.4752
C -0.6827 1.8524 -0.7427
N -1.0640 3.1630 -0.8589
N -0.9259 3.7289 0.2986
N -0.4615 2.8144 1.1726
C -0.2885 1.6094 0.5691
N 0.1489 0.4624 1.0805
H 2.4718 -2.7117 1.5889
H 2.7939 -1.3917 0.4601
H 2.1505 -1.0392 2.0670
H 0.6762 -2.5662 -0.1219
H -0.2581 -1.6963 2.6471
H 0.0930 -3.3597 2.1599
H -1.2675 -2.4948 1.4374
H -0.1181 -1.2490 -1.8261
H -1.4428 2.7902 -2.7343
H -0.2930 3.0822 2.1263

**[O-]/[O+]=C/Oc1ccccc1, C7H6O3**

Vibrational wavenumbers, cm⁻¹: 19, 91, 156, 230, 260, 328, 415, 431, 494, 530, 621, 666, 700, 769, 782, 840, 864, 932, 985, 994, 1009, 1021, 1043, 1097, 1160, 1176, 1192, 1303, 1325, 1340, 1349, 1494, 1527, 1612, 1646, 1654, 3195, 3204, 3211, 3218, 3222, 3224
Zero-point energy: 3.182 eV
Entropy at 298.15 K (vibrations below 60 cm^-1 counted as 60): 383.0 J/(mol K)
Rotational constants (GHz): 3.130, 0.805, 0.734

16
C7H6O3
O 2.5411 3.0545 0.7095
O 1.7287 1.9101 0.3919
C 2.3806 0.9851 -0.1166
O 1.8325 -0.1500 -0.4750
C 0.4521 -0.3360 -0.2418
C -0.3542 -0.5054 -1.3502
C -1.7069 -0.7595 -1.1488
C -2.2185 -0.8397 0.1409
C -1.3797 -0.6678 1.2377
C -0.0260 -0.4147 1.0540
H 3.4439 1.0902 -0.2856
H 0.0708 -0.4398 -2.3406
H -2.3565 -0.8917 -2.0015
H -3.2698 -1.0347 0.2929
H -1.7770 -0.7276 2.2400
H 0.6388 -0.2731 1.8931

**C[Si](C)(C)c1nc[nH]c1N(CN)c1cc(O)c[nH]1, C11H19N5OSi**

Vibrational wavenumbers, cm⁻¹: 24, 26, 53, 71, 80, 103, 105, 151, 154, 164, 176, 182, 191, 200, 211, 229, 231, 245, 269, 293, 309, 338, 378, 386, 448, 464, 470, 538, 591, 621, 642, 653, 656, 676, 679, 684, 701, 708, 729, 738, 747, 773, 780, 791, 840, 865, 866, 870, 915, 953, 972, 997, 1013, 1057, 1068, 1113, 1117, 1153, 1174, 1199, 1203, 1252, 1283, 1286, 1287, 1294, 1303, 1338, 1343, 1403, 1433, 1439, 1456, 1457, 1461, 1468, 1470, 1477, 1481, 1510, 1518, 1530, 1592, 1603, 1638, 1647, 3022, 3026, 3029, 3046, 3101, 3108, 3111, 3112, 3113, 3115, 3121, 3251, 3266, 3276, 3485, 3572, 3573, 3654, 3859
Zero-point energy: 8.235 eV
Entropy at 298.15 K (vibrations below 60 cm^-1 counted as 60): 612.1 J/(mol K)
Rotational constants (GHz): 0.520, 0.298, 0.232

37
C11H19N5OSi
C 1.6261 -1.9232 0.4037
Si 2.3914 -0.2517 0.0849
C 2.8230 -0.0842 -1.7274
C 3.9259 -0.0063 1.1132
C 1.1862 1.0960 0.5447
N 1.6113 2.4244 0.6365
C 0.5630 3.1185 1.0049
N -0.5414 2.3408 1.1422
C -0.1522 1.0515 0.8605
N -1.0631 -0.0144 0.8661
C -2.0133 -0.0427 1.9524
N -3.0174 1.0220 1.8229
C -1.5633 -0.4279 -0.3780
C -2.6141 -1.2714 -0.6762
C -2.6367 -1.3814 -2.0937
O -3.5599 -2.1475 -2.7442
C -1.6271 -0.6204 -2.6158
N -0.9766 -0.0348 -1.5355
H 1.3162 -2.0228 1.4446
H 2.3481 -2.7135 0.1893
H 0.7484 -2.0900 -0.2222
H 3.6181 -0.7792 -2.0033
H 3.1672 0.9271 -1.9473
H 1.9645 -0.3010 -2.3662
H 4.3170 1.0006 0.9661
H 4.7030 -0.7222 0.8409
H 3.7088 -0.1277 2.1749
H 0.5490 4.1782 1.1958
H -1.4848 2.5806 1.4118
H -1.4643 0.1192 2.8780
H -2.4470 -1.0436 1.9806
H -3.6209 0.8127 1.0355
H -3.6057 1.0414 2.6468
H -3.2735 -1.7731 0.0086
H -3.3938 -2.0937 -3.6865
H -1.3175 -0.4341 -3.6274
H -0.1947 0.5937 -1.5811

**C=C/C=C\C(=C)CC=C, C9H12**

Vibrational wavenumbers, cm⁻¹: 40, 72, 79, 117, 202, 216, 254, 320, 373, 420, 469, 520, 619, 675, 734, 764, 816, 846, 919, 924, 928, 937, 942, 967, 992, 1000, 1023, 1039, 1121, 1157, 1227, 1266, 1286, 1311, 1318, 1325, 1404, 1448, 1456, 1482, 1486, 1632, 1673, 1686, 1693, 3033, 3083, 3141, 3143, 3144, 3146, 3152, 3162, 3182, 3236, 3237, 3242
Zero-point energy: 4.902 eV
Entropy at 298.15 K (vibrations below 60 cm^-1 counted as 60): 414.1 J/(mol K)
Rotational constants (GHz): 3.794, 0.746, 0.658

21
C9H12
C -3.3877 1.8423 -0.8672
C -2.3707 1.0255 -0.5625
C -0.9940 1.4820 -0.4786
C 0.0959 0.7179 -0.2751
C 0.1409 -0.7466 -0.1574
C -0.5169 -1.5659 -0.9871
C 1.0463 -1.2907 0.9256
C 2.4914 -1.0032 0.6388
C 3.2759 -0.2481 1.4058
H -4.4057 1.4840 -0.9014
H -3.2181 2.8870 -1.0927
H -2.5680 -0.0165 -0.3475
H -0.8486 2.5540 -0.5546
H 1.0473 1.2224 -0.1472
H -0.4524 -2.6396 -0.8725
H -1.1095 -1.1822 -1.8051
H 0.7782 -0.8509 1.8888
H 0.8944 -2.3692 0.9962
H 2.8914 -1.4398 -0.2701
H 4.3096 -0.0673 1.1493
H 2.9004 0.2049 2.3144

**COC/C=C/C(=O)CC(=O)O, C7H10O4**

Vibrational wavenumbers, cm⁻¹: 14, 60, 63, 83, 87, 155, 166, 219, 251, 277, 345, 406, 462, 464, 569, 623, 642, 728, 793, 866, 877, 908, 957, 971, 1008, 1044, 1074, 1177, 1188, 1199, 1229, 1240, 1270, 1282, 1288, 1327, 1384, 1426, 1432, 1478, 1481, 1501, 1502, 1520, 1694, 1715, 1834, 2964, 2988, 3003, 3063, 3067, 3109, 3152, 3172, 3210, 3430
Zero-point energy: 4.553 eV
Entropy at 298.15 K (vibrations below 60 cm^-1 counted as 60): 460.1 J/(mol K)
Rotational constants (GHz): 3.509, 0.376, 0.342

21
C7H10O4
C 3.1032 2.1477 1.4664
O 1.9553 1.3680 1.2092
C 1.7646 1.1646 -0.1618
C 0.5479 0.3395 -0.4007
C -0.2326 -0.1370 0.5741
C -1.4355 -0.9487 0.3402
O -2.0898 -1.3361 1.3001
C -1.8328 -1.2808 -1.0821
C -3.0844 -2.1184 -1.3348
O -3.3950 -2.3978 -2.4603
O -3.7943 -2.5088 -0.2818
H 3.0179 3.1363 1.0067
H 3.1796 2.2578 2.5432
H 4.0045 1.6576 1.0880
H 1.6567 2.1239 -0.6873
H 2.6340 0.6594 -0.6058
H 0.3231 0.1412 -1.4420
H -0.0024 0.0641 1.6107
H -1.0078 -1.8010 -1.5699
H -1.9646 -0.3522 -1.6389
H -3.3476 -2.1795 0.5270